Calculated enthalpies of isomers of C9H16BFN4O4 (gas phase, 298.15 K, ±1.2 kJ/mol)

isomer: enthalpy above the lowest of these (kJ/mol)
CN(CC=O)[C@@](N)(B(O)O)[C@](C)(CF)c1conn1: 0.0
CN(CC=O)[C@@](N)(B(O)O)[C@@](C)(CF)c1conn1: 9.8